Bond lengths and angles (computed, gas phase, atoms numbered as in the SMILES, hydrogens last)

CCO[C@@H]1CO[C@@H]2O[C@@H](C)CC[C@@H](NS(=O)(=O)c3ccccc3)[C@@H]21:

bond: length (Å)
C1-C2: 1.508
C2-O3: 1.423
O3-C4: 1.407
C4-C5: 1.526
C5-O6: 1.423
O6-C7: 1.433
C7-O8: 1.382
O8-C9: 1.435
C9-C10: 1.512
C9-C11: 1.522
C11-C12: 1.525
C12-C13: 1.532
C13-N14: 1.477
N14-S15: 1.635
S15=O16: 1.428
S15=O17: 1.426
S15-C18: 1.770
C18:C19: 1.392
C19:C20: 1.392
C20:C21: 1.391
C21:C22: 1.393
C22:C23: 1.389
C13-C24: 1.533
C24-C4: 1.530
C24-C7: 1.544
C23:C18: 1.392

angle: value (degrees)
C1-C2-O3: 108.4
C2-O3-C4: 113.1
O3-C4-C5: 116.0
O3-C4-C24: 114.1
C5-C4-C24: 101.7
C4-C5-O6: 103.8
C5-O6-C7: 110.2
O6-C7-O8: 110.1
O6-C7-C24: 105.4
O8-C7-C24: 119.7
C7-O8-C9: 117.0
O8-C9-C10: 106.8
O8-C9-C11: 110.3
C10-C9-C11: 112.4

CCO[C@@H]1CO[C@@H]2O[C@H](C)CC[C@@H](NS(=O)(=O)c3ccccc3)[C@H]21:

bond: length (Å)
C1-C2: 1.508
C2-O3: 1.420
O3-C4: 1.404
C4-C5: 1.529
C5-O6: 1.427
O6-C7: 1.399
C7-O8: 1.409
O8-C9: 1.421
C9-C10: 1.513
C9-C11: 1.535
C11-C12: 1.531
C12-C13: 1.536
C13-N14: 1.470
N14-S15: 1.631
S15=O16: 1.426
S15=O17: 1.426
S15-C18: 1.765
C18:C19: 1.393
C19:C20: 1.388
C20:C21: 1.393
C21:C22: 1.390
C22:C23: 1.392
C13-C24: 1.521
C24-C4: 1.515
C24-C7: 1.526
C23:C18: 1.391

angle: value (degrees)
C1-C2-O3: 107.9
C2-O3-C4: 113.0
O3-C4-C5: 114.9
O3-C4-C24: 109.5
C5-C4-C24: 100.3
C4-C5-O6: 104.3
C5-O6-C7: 109.4
O6-C7-O8: 108.9
O6-C7-C24: 107.0
O8-C7-C24: 111.0
C7-O8-C9: 113.6
O8-C9-C10: 105.6
O8-C9-C11: 114.8
C10-C9-C11: 111.1